Computed electron affinities of radicals (gas phase, 298.15 K, ±2 kJ/mol)

radical,anion,electron affinity (kJ/mol)
[NH]Cc1cccc(C(=O)CC(N)=O)c1,[NH-]Cc1cccc(C(=O)CC(N)=O)c1,138.7
NCc1cccc(C(=O)[CH]C(N)=O)c1,NCc1cccc(C(=O)[CH-]C(N)=O)c1,290.3
[NH]C(=O)CC(=O)c1cccc(CN)c1,[NH-]C(=O)CC(=O)c1cccc(CN)c1,317.6
[CH2]S(=O)(=O)CC(=O)c1cccc(C2CC2)c1,[CH2-]S(=O)(=O)CC(=O)c1cccc(C2CC2)c1,241.7
CS(=O)(=O)[CH]C(=O)c1cccc(C2CC2)c1,CS(=O)(=O)[CH-]C(=O)c1cccc(C2CC2)c1,317.7
CSc1cocc1[N]C(C)=O,CSc1cocc1[N-]C(C)=O,255.3
[CH2]C(=O)Nc1cocc1SC,[CH2-]C(=O)Nc1cocc1SC,166.8
N#Cc1ccc(C=CCO[O])cc1,N#Cc1ccc(C=CCO[O-])cc1,178.3
[O]B(O)CCC1(Cl)CCCC1C=Cc1ccccc1,[O-]B(O)CCC1(Cl)CCCC1C=Cc1ccccc1,309.1
O=C([CH]C1CCC1)NCc1ccc([N+](=O)[O-])cc1,O=C([CH-]C1CCC1)NCc1ccc([N+](=O)[O-])cc1,192.4
O=C(CC1CCC1)[N]Cc1ccc([N+](=O)[O-])cc1,O=C(CC1CCC1)[N-]Cc1ccc([N+](=O)[O-])cc1,318.4